## Calculated bond dissociation enthalpies (isolated molecules, 298.15 K, some bonds left out, machine-learned potential, ±0.02 eV)

### NCC(=O)CCC=O

bond	radicals formed	bond dissociation enthalpy (eV)
C-N	[NH2] + [CH2]C(=O)CCC=O	3.523
C-C	[CH2]N + O=[C]CCC=O	3.425
C-C	NC[C]=O + [CH2]CC=O	3.693
C-C	[CH2]C(=O)CN + [CH2]C=O	3.434
C-C	[CH2]CC(=O)CN + [CH]=O	3.705
N-H	[NH]CC(=O)CCC=O + [H]	4.353
C-H	N[CH]C(=O)CCC=O + [H]	3.374
C-H	NCC(=O)[CH]CC=O + [H]	4.096
C-H	NCC(=O)C[CH]C=O + [H]	4.020
C-H	NCC(=O)CC[C]=O + [H]	3.923

### CSCC(N)CC=O

bond	radicals formed	bond dissociation enthalpy (eV)
C-S	[CH3] + NC(C[S])CC=O	3.201
C-S	C[S] + [CH2]C(N)CC=O	3.228
C-C	[CH2]SC + N[CH]CC=O	3.297
C-N	CSC[CH]CC=O + [NH2]	3.744
C-C	CSC[CH]N + [CH2]C=O	3.278
C-C	[CH2]C(N)CSC + [CH]=O	3.685
C-H	[CH2]SCC(N)CC=O + [H]	4.067
C-H	CS[CH]C(N)CC=O + [H]	4.109
C-H	CSC[C](N)CC=O + [H]	3.895
N-H	CSCC([NH])CC=O + [H]	4.421
C-H	CSCC(N)[CH]C=O + [H]	4.035
C-H	CSCC(N)C[C]=O + [H]	3.887

### NC1(C(=O)c2ncc3ccc4c(c3n2)CCNC4)CCCC1

bond	radicals formed	bond dissociation enthalpy (eV)
C-N	[NH2] + O=C([C]1CCCC1)c1ncc2ccc3c(c2n1)CCNC3	3.224
C-C	N[C]1CCCC1 + O=[C]c1ncc2ccc3c(c2n1)CCNC3	3.347
C-C	NC1([C]=O)CCCC1 + [c]1ncc2ccc3c(c2n1)CCNC3	3.888
N-H	[NH]C1(C(=O)c2ncc3ccc4c(c3n2)CCNC4)CCCC1 + [H]	4.367
C-H	NC1(C(=O)c2n[c]c3ccc4c(c3n2)CCNC4)CCCC1 + [H]	4.560
C-H	NC1(C(=O)c2ncc3[c]cc4c(c3n2)CCNC4)CCCC1 + [H]	4.923
C-H	NC1(C(=O)c2ncc3c[c]c4c(c3n2)CCNC4)CCCC1 + [H]	4.892
C-H	NC1(C(=O)c2ncc3ccc4c(c3n2)[CH]CNC4)CCCC1 + [H]	3.717
C-H	NC1(C(=O)c2ncc3ccc4c(c3n2)C[CH]NC4)CCCC1 + [H]	4.016
N-H	NC1(C(=O)c2ncc3ccc4c(c3n2)CC[N]C4)CCCC1 + [H]	4.127
C-H	NC1(C(=O)c2ncc3ccc4c(c3n2)CCN[CH]4)CCCC1 + [H]	3.241
C-H	NC1(C(=O)c2ncc3ccc4c(c3n2)CCNC4)[CH]CCC1 + [H]	4.242
C-H	NC1(C(=O)c2ncc3ccc4c(c3n2)CCNC4)C[CH]CC1 + [H]	4.194

### C=CCOC(=O)CC(N)=O

bond	radicals formed	bond dissociation enthalpy (eV)
C-C	[CH]=C + [CH2]OC(=O)CC(N)=O	4.334
C-O	[CH2]C=C + NC(=O)CC([O])=O	3.306
C-O	C=CC[O] + NC(=O)C[C]=O	4.396
C-C	C=CCO[C]=O + [CH2]C(N)=O	3.933
C-C	[CH2]C(=O)OCC=C + N[C]=O	3.651
C-N	C=CCOC(=O)C[C]=O + [NH2]	4.419
C-H	[CH]=CCOC(=O)CC(N)=O + [H]	4.844
C-H	C=[C]COC(=O)CC(N)=O + [H]	4.771
C-H	C=C[CH]OC(=O)CC(N)=O + [H]	3.637
C-H	C=CCOC(=O)[CH]C(N)=O + [H]	4.030
N-H	C=CCOC(=O)CC([NH])=O + [H]	4.966

### C=CC1CCCC(Br)N1

bond	radicals formed	bond dissociation enthalpy (eV)
C-C	[CH]=C + BrC1CCC[CH]N1	4.142
C-Br	C=CC1CCC[CH]N1 + [Br]	3.054
C-H	[CH]=CC1CCCC(Br)N1 + [H]	4.845
C-H	C=[C]C1CCCC(Br)N1 + [H]	4.747
C-H	C=C[C]1CCCC(Br)N1 + [H]	3.465
C-H	C=CC1[CH]CCC(Br)N1 + [H]	4.362
C-H	C=CC1C[CH]CC(Br)N1 + [H]	4.329
C-H	C=CC1CCC[C](Br)N1 + [H]	4.188
N-H	C=CC1CCCC(Br)[N]1 + [H]	4.371

### O=C(OCO)C(O)S

bond	radicals formed	bond dissociation enthalpy (eV)
C-O	O=[C]C(O)S + [O]CO	4.330
C-O	[CH2]OC(=O)C(O)S + [OH]	4.369
C-C	O=[C]OCO + O[CH]S	3.718
C-O	O=C([CH]S)OCO + [OH]	3.445
C-S	O=C([CH]O)OCO + [SH]	2.533
C-H	O=C(O[CH]O)C(O)S + [H]	4.275
O-H	[O]COC(=O)C(O)S + [H]	4.662
C-H	O=C(OCO)[C](O)S + [H]	3.689
O-H	[O]C(S)C(=O)OCO + [H]	4.635
S-H	O=C(OCO)C(O)[S] + [H]	3.838

### CC#Cc1ccc([Si](C)(C)C)[nH]1

bond	radicals formed	bond dissociation enthalpy (eV)
C-C	[CH3] + [C]#Cc1ccc([Si](C)(C)C)[nH]1	4.920
C-C	[C]#CC + C[Si](C)(C)c1cc[c][nH]1	6.390
C-Si	CC#Cc1cc[c][nH]1 + C[Si](C)C	4.902
C-Si	CC#Cc1ccc([Si](C)C)[nH]1 + [CH3]	3.952
C-H	[CH2]C#Cc1ccc([Si](C)(C)C)[nH]1 + [H]	3.773
C-H	CC#Cc1[c]cc([Si](C)(C)C)[nH]1 + [H]	5.187
C-H	CC#Cc1c[c]c([Si](C)(C)C)[nH]1 + [H]	5.140
C-H	[CH2][Si](C)(C)c1ccc(C#CC)[nH]1 + [H]	4.375
N-H	CC#CC1=CC=C([Si](C)(C)C)[N]1 + [H]	4.044